Proton affinities, computed (gas phase, 298.15 K, ±2 kJ/mol):

CC(=O)C(C)(C)CC(=O)O

ion formed: atom | proton affinity (kJ/mol)
CC(=[OH+])C(C)(C)CC(=O)O: O | 888.5

CSCC(N)CC1CC1

CSCC([NH3+])CC1CC1: N | 948.4
C[SH+]CC(N)CC1CC1: S | 872.1

O=C(CC1CC1)ON=Cc1ccco1

O=C(CC1CC1)O[NH+]=Cc1ccco1: N | 910.9
[OH+]=C(CC1CC1)ON=Cc1ccco1: O | 888.4
O=C(CC1CC1)[OH+]N=Cc1ccco1: O | 787.8

CC(C)C1CCCC(F)N1

CC(C)C1CCCC(F)[NH2+]1: N | 923.7

CC(=O)OCC(=O)C=CC[N+](=O)[O-]

CC(=[OH+])OCC(=O)C=CC[N+](=O)[O-]: O | 844.3
CC(=O)OCC(=[OH+])C=CC[N+](=O)[O-]: O | 839.8
CC(=O)[OH+]CC(=O)C=CC[N+](=O)[O-]: O | 769.7

C=CC=C(C(=O)CCl)C1CCC1

C=CC=C(C(=[OH+])CCl)C1CCC1: O | 872.7

C#Cc1cnc(Cl)nc1

C#Cc1cnc(Cl)[nH+]c1: N | 863.7

CCCC(C)CNC(C)=O

CCCC(C)CNC(C)=[OH+]: O | 907.8